Computed geometry (isolated molecules, Å, at the energy minimum)

18
C5H8ClNO3
H -1.727 0.794 -1.846
Cl 0.542 0.666 -2.373
O -1.069 -0.761 -0.816
H -0.665 -2.207 0.476
C -0.204 -1.281 0.145
O 0.910 -2.509 -1.507
C -0.664 1.533 -0.098
H -1.612 1.587 0.443
H -0.801 -0.332 1.913
C 0.103 -0.356 1.301
C 0.439 1.053 0.832
H 0.527 1.718 1.689
H 1.396 1.055 0.311
C -0.860 0.558 -1.240
O 2.157 -1.467 -0.070
H -0.452 2.517 -0.509
H 0.902 -0.786 1.898
N 1.079 -1.783 -0.548
SMILES: O=[N+]([O-])[C@H]1CCC[C@@H](Cl)O1